Electron affinities of radicals (calculated, isolated molecules, 298.15 K, machine-learned potential, ±2 kJ/mol)

| radical | anion | electron affinity (kJ/mol) |
| --- | --- | --- |
| CC(C)[C](N)C(=O)OCC#N | CC(C)[C-](N)C(=O)OCC#N | 143 |
| CC(C)C([NH])C(=O)OCC#N | CC(C)C([NH-])C(=O)OCC#N | 165 |
| CC(C)C(N)C(=O)O[CH]C#N | CC(C)C(N)C(=O)O[CH-]C#N | 177 |
| O=C([CH]c1ccco1)N=CC(F)F | O=C([CH-]c1ccco1)N=CC(F)F | 239 |
| [C]#Cc1ccc2c(C=C)c[nH]c2c1 | [C-]#Cc1ccc2c(C=C)c[nH]c2c1 | 295 |
| C#Cc1ccc2c(c1)[N]C=C2C=C | C#Cc1ccc2c(C=C)c[n-]c2c1 | 257 |